# Tautomers (calculated, isolated molecules, 298.15 K, ±0.009 to 0.04 eV)

| tautomer A | tautomer B | ΔH (A to B) (eV) | ΔG (A to B) (eV) |
| --- | --- | --- | --- |
| CCc1cc(C(=O)Nc2cccs2)cc(F)c1B(O)O | CCc1cc(C(O)=Nc2cccs2)cc(F)c1B(O)O | 0.468 | 0.471 |
| CCc1cc(C(=O)Nc2cccs2)cc(F)c1B(O)O | CCc1cc(C(=O)N=C2CC=CS2)cc(F)c1B(O)O | 0.659 | 0.626 |
| C=CCOc1cccc(NC(C)=O)c1 | C=CCOc1cccc(NC(=C)O)c1 | 1.074 | 1.080 |
| C=CCOc1cccc(NC(C)=O)c1 | C=CCOc1cccc(N=C(C)O)c1 | 0.471 | 0.488 |
| [SiH3]CC=S | [SiH3]C=CS | -0.005 | -0.005 |
| C=CC(C#N)OC(=O)Cc1ccc([N+](=O)[O-])cc1 | C=CC(C#N)OC(O)=Cc1ccc([N+](=O)[O-])cc1 | 0.928 | 0.920 |
| CSC1CNC1=O | CSC1=C(O)NC1 | 1.202 | 1.189 |
| CSC1CNC1=O | CSC1CN=C1O | 0.671 | 0.686 |
| Sc1nccc2n[nH]nc12 | S=c1[nH]ccc2nn[nH]c12 | -0.239 | -0.228 |
| Sc1nccc2n[nH]nc12 | Sc1[nH]ccc2nnnc1-2 | 0.518 | 0.513 |
| Sc1nccc2n[nH]nc12 | Sc1nccc2nn[nH]c12 | 0.036 | 0.020 |
| Sc1nccc2n[nH]nc12 | S=c1[nH]ccc2[nH]nnc12 | -0.028 | -0.021 |